## Heats of reaction (calculated, gas phase, 298.15 K, ±0.04 eV)

reaction: heat of reaction (eV)
CC(=O)OCNc1cccc(C)c1 + ClCl → Cc1cccc(NCOC(=O)CCl)c1 + Cl: -0.979
CC(=O)OCNc1cccc(C)c1 + ClCl → CC(=O)OCNc1cccc(CCl)c1 + Cl: -1.182
CC(=O)OCNc1cccc(C)c1 + ClCl → CC(=O)OCNc1cccc(C)c1Cl + Cl: -1.333
CC(=O)OCNc1cccc(C)c1 + O[N+](=O)[O-] → CC(=O)OCNc1ccc([N+](=O)[O-])c(C)c1 + O: -1.313
CC(=O)OCNc1cccc(CN)c1 + C → CC + NCc1cccc(NCOC=O)c1: 0.440
CC(=O)OCNc1cccc(CN)c1 + ClCl → CC(=O)OCNc1cc(CN)ccc1Cl + Cl: -1.302
CC(=O)OCNc1cccc(CN)c1 + O[N+](=O)[O-] → CC(=O)OCNc1cc(CN)cc([N+](=O)[O-])c1 + O: -1.378
CC(=O)OCNc1cccc(CN)c1 + ClCl → CC(=O)OCNc1cc(Cl)cc(CN)c1 + Cl: -1.295